Computed vibrations (isolated molecules, harmonic)

CC(C)/C=C/c1ccc(C#N)cc1, C12H13N

Frequencies (harmonic, cm-1): 17, 50, 74, 89, 138, 159, 228, 240, 252, 271, 321, 383, 388, 406, 488, 492, 515, 554, 559, 657, 732, 738, 830, 843, 848, 877, 886, 932, 969, 973, 976, 988, 993, 1038, 1128, 1134, 1168, 1197, 1204, 1226, 1240, 1286, 1317, 1329, 1344, 1346, 1389, 1401, 1420, 1444, 1494, 1497, 1509, 1517, 1547, 1604, 1657, 1704, 2279, 3029, 3030, 3036, 3102, 3107, 3118, 3120, 3129, 3142, 3184, 3196, 3210, 3212
Zero-point energy: 5.883 eV
Entropy at 298.15 K (vibrations below 60 cm^-1 counted as 60): 470.2 J/(mol K)
Rotational constants (GHz): 2.980, 0.278, 0.268

CC(C)/C=C\c1ccc(C(F)(F)F)cc1, C12H13F3

Frequencies (harmonic, cm-1): 6, 33, 60, 67, 113, 142, 198, 222, 232, 246, 287, 310, 348, 367, 403, 416, 425, 488, 560, 572, 584, 609, 641, 689, 742, 755, 783, 811, 856, 858, 888, 936, 952, 974, 981, 994, 1002, 1036, 1090, 1125, 1138, 1142, 1175, 1196, 1204, 1206, 1222, 1274, 1331, 1338, 1343, 1357, 1360, 1401, 1418, 1433, 1453, 1493, 1496, 1509, 1516, 1558, 1618, 1666, 1696, 3028, 3031, 3063, 3102, 3108, 3112, 3119, 3124, 3156, 3184, 3196, 3211, 3216
Zero-point energy: 6.075 eV
Entropy at 298.15 K (vibrations below 60 cm^-1 counted as 60): 502.0 J/(mol K)
Rotational constants (GHz): 1.394, 0.247, 0.233

CC(C)/C=C/c1ccc(F)cc1, C11H13F

Frequencies (harmonic, cm-1): 21, 60, 78, 101, 189, 229, 242, 251, 305, 339, 391, 412, 421, 439, 503, 531, 551, 646, 723, 783, 825, 831, 854, 871, 886, 931, 955, 970, 973, 975, 991, 1033, 1112, 1134, 1166, 1178, 1203, 1233, 1268, 1284, 1318, 1323, 1337, 1345, 1386, 1400, 1419, 1446, 1494, 1496, 1509, 1516, 1552, 1637, 1656, 1708, 3028, 3029, 3035, 3100, 3105, 3118, 3120, 3125, 3136, 3180, 3194, 3216, 3216
Zero-point energy: 5.705 eV
Entropy at 298.15 K (vibrations below 60 cm^-1 counted as 60): 449.6 J/(mol K)
Rotational constants (GHz): 3.061, 0.335, 0.322